# Computed bonds broken and formed (isolated molecules, 298.15 K, bond dissociation enthalpies in kcal/mol, ±0.5 kcal/mol)

C=CCC=CCl + water (O) -> C=CCC(O)=CCl + hydrogen ([H][H]): ΔH 12.1 kcal/mol
  broken: C-H in C=CCC=CCl 108.8, O-H in water (O) 118.6
  formed: C-O in C=CCC(O)=CCl 111.2, H-H in hydrogen ([H][H]) 104.1

N#CCC(=O)CC(=O)O + hydrogen ([H][H]) -> O=CCC(=O)O + acetonitrile (CC#N): ΔH -5.8 kcal/mol
  broken: C-C in N#CCC(=O)CC(=O)O 76.6, H-H in hydrogen ([H][H]) 104.1
  formed: C-H in O=CCC(=O)O 90.2, C-H in acetonitrile (CC#N) 96.3

CC#CCCCBr + hydrogen peroxide (OO) -> water (O) + CC#CC(O)CCBr: ΔH -62.6 kcal/mol
  broken: H-C in CC#CCCCBr 89.7, O-O in hydrogen peroxide (OO) 50.1
  formed: H-O in water (O) 118.6, C-O in CC#CC(O)CCBr 83.8

COc1ccc(OC)o1 + hydrogen peroxide (OO) -> methyl hydroperoxide (COO) + COc1ccc(O)o1: ΔH -2.8 kcal/mol
  broken: O-C in COc1ccc(OC)o1 108.5, O-O in hydrogen peroxide (OO) 50.1
  formed: O-O in methyl hydroperoxide (COO) 44.1, C-O in COc1ccc(O)o1 117.3

Cc1nc(F)co1 + hydrogen chloride (Cl) -> Fc1coc(CCl)n1 + hydrogen ([H][H]): ΔH 20.8 kcal/mol
  broken: C-H in Cc1nc(F)co1 89.5, Cl-H in hydrogen chloride (Cl) 103.0
  formed: C-Cl in Fc1coc(CCl)n1 67.6, H-H in hydrogen ([H][H]) 104.1

CCc1cocc1F + chloromethane (CCl) -> ethane (CC) + Fc1cocc1CCl: ΔH 0.8 kcal/mol
  broken: C-C in CCc1cocc1F 78.9, C-Cl in chloromethane (CCl) 83.6
  formed: C-C in ethane (CC) 90.0, C-Cl in Fc1cocc1CCl 71.7